## Calculated bonds broken and formed (gas phase, 298.15 K, bond dissociation enthalpies in kcal/mol, machine-learned potential, ±0.4 kcal/mol)

CS(=O)CCl + [H][H] -> Cl + CS(C)=O; broken Cl-C in CS(=O)CCl 81.5, H-H in [H][H] 104.1; formed Cl-H in Cl 103.0, C-H in CS(C)=O 101.5; ΔH 185.6 - 204.5 = -18.9 kcal/mol